Geometry, computed (gas phase, Å, at the energy minimum)

C#Cc1nnnc2c1C[C@H]([C@@H](C(F)F)[C@H](O)C#C)O2, C12H9F2N3O2

Rotational constants (GHz): 0.626, 0.248, 0.194

28
C12H9F2N3O2
C -0.1913 1.6910 2.1758
C 0.0830 -1.4445 -1.3246
N -0.0396 -2.5807 -1.9644
C -0.0411 0.2532 1.7197
O -0.4815 -1.2571 -0.1192
H -0.6996 -2.2965 1.6202
H -1.3049 0.6100 0.0155
C -0.3354 0.1558 0.2302
C 1.3778 -0.4886 -2.9964
C -2.3727 -0.4275 2.2510
H -1.2143 2.0615 2.1056
C -0.9560 -0.6448 2.5861
H 3.3575 2.2150 -4.5514
C 0.7461 0.7220 -0.7174
F 0.6028 2.5139 1.4360
O -0.5850 -1.9999 2.5286
C 2.1476 0.5407 -3.6163
H 1.7125 0.8104 -0.2199
C -3.5232 -0.2314 1.9503
C 0.7904 -0.3371 -1.7687
H 0.9865 -0.0577 1.9190
N 0.5674 -2.6547 -3.1665
H -0.8024 -0.3528 3.6241
H 0.4802 1.7029 -1.1015
H -4.5455 -0.0840 1.7020
F 0.2136 1.8077 3.4634
N 1.2388 -1.6644 -3.6774
C 2.7883 1.4377 -4.1039

C#Cc1nnnc2c1C[C@H]([C@@H](C(F)F)[C@@H](O)C#C)O2, C12H9F2N3O2

Rotational constants (GHz): 0.719, 0.241, 0.226

28
C12H9F2N3O2
C 0.6735 -0.9176 0.3899
H 3.4738 -1.2292 0.0319
H 0.8954 -1.9407 0.6876
C -4.6706 0.0888 1.2395
C -0.7198 -0.5096 0.9286
C -3.8640 -0.1304 0.3707
H -1.0539 3.1340 -0.8297
F 2.9391 -1.7703 1.8748
N -1.1097 -0.8448 -2.6528
C -0.1736 2.5804 -0.6100
H 1.5935 0.3798 1.8091
H -1.0639 -1.1994 1.6966
C 3.1162 -0.7801 0.9547
F 4.0834 0.0376 1.4371
N -3.2818 -0.4572 -1.9196
C -2.8697 -0.3911 -0.6194
H 2.7756 1.8572 0.3798
C -1.5472 -0.5638 -0.3105
C 2.0661 1.2021 -0.1231
N -2.4270 -0.6699 -2.8778
C 0.8340 1.9637 -0.3711
H -5.3985 0.2808 1.9890
H 2.0719 0.3019 -1.8331
O 0.5704 -0.9446 -1.0705
H -0.7179 0.4972 1.3436
O 2.7044 0.8189 -1.3235
C 1.8235 -0.0006 0.8104
C -0.7232 -0.7932 -1.4022

CC(C)(C)C(=O)C(=O)CO, C7H12O3

Rotational constants (GHz): 2.461, 0.836, 0.726

22
C7H12O3
O 0.8799 0.8750 -1.5027
C 1.8884 2.1607 0.6995
C -0.0323 -1.9053 0.3020
C -1.9076 -0.2328 0.1848
H -2.6505 -1.0281 0.1236
H -0.7367 -2.7356 0.2497
C -0.8923 -1.1323 -1.9164
C 0.8793 1.0477 0.8299
H -1.7554 0.0181 1.2310
H -1.6175 -1.9456 -1.9186
H 1.4540 2.9481 0.0778
H 1.7536 2.1453 2.6063
H 0.0144 -1.4722 -2.4137
H 0.9090 -2.2383 -0.1371
C 0.4003 0.4143 -0.4896
C -0.6115 -0.7177 -0.4771
H -1.2973 -0.3028 -2.4936
O 2.2556 2.6520 1.9562
H 0.1330 -1.6582 1.3472
O 0.4865 0.6922 1.9192
H 2.7558 1.7773 0.1559
H -2.3086 0.6384 -0.3344

CSCC(C)(C)C1CC1, C8H16S

Rotational constants (GHz): 1.835, 1.038, 0.819

25
C8H16S
C 0.2343 0.6857 0.4374
H 0.3110 -0.0053 2.4909
C -1.4741 -0.3548 -1.3071
S 1.9059 -1.6166 0.7340
H -0.9348 -1.1308 0.6688
H 0.1560 1.9177 -1.3668
C 0.2166 0.9329 1.9445
H 1.0744 2.6123 -0.0358
H 1.0390 1.5870 2.2400
H -3.1571 -0.2191 0.1471
H -0.6822 2.6158 0.0261
H -2.4343 1.3817 -0.3175
H 1.7797 -2.4682 -1.5150
C -2.3017 0.3137 -0.2389
H -1.7747 -1.3363 -1.6424
C 0.1843 2.0327 -0.2830
H -0.7205 1.4079 2.2357
C 1.2856 -2.6928 -0.5718
H 1.5322 -3.7108 -0.2787
H 2.3851 0.6536 0.3430
C 1.5567 0.0155 0.0296
H -1.0656 0.2776 -2.0811
H 1.6106 -0.0794 -1.0567
C -0.9361 -0.2162 0.0878
H 0.2096 -2.6035 -0.6899

C[Si](C)(C)CC(=O)B(O)O, C5H13BO3Si

Rotational constants (GHz): 1.747, 0.691, 0.607

23
C5H13BO3Si
B -2.0303 -0.0269 -1.7758
O -1.3859 0.8597 -2.5732
C -1.2013 -1.0638 -0.8686
H -1.9940 1.4128 -3.0696
O -1.8728 -1.8463 -0.1986
C 0.2828 -1.0412 -0.8091
H -3.6138 -0.7968 -1.0920
H 0.6669 -2.0466 -0.6281
H 3.2328 -0.6642 0.4406
C -0.0125 1.6936 0.5648
H 0.1182 2.1747 -0.4048
Si 0.8672 0.0486 0.6341
H 1.0295 -1.7614 2.3112
H 0.6987 -0.6357 -1.7327
H -1.0841 1.5801 0.7401
C 0.4588 -0.8364 2.2208
H 0.3747 2.3649 1.3331
H -0.5998 -1.0973 2.2533
H 0.6851 -0.2144 3.0880
H 2.9475 0.8215 -0.4675
H 3.1021 0.8758 1.2881
C 2.7077 0.2917 0.4550
O -3.3775 -0.0924 -1.7090

C/C(C=O)=C/OC(F)(F)F, C5H5F3O2

Rotational constants (GHz): 2.870, 0.645, 0.581

15
C5H5F3O2
O -0.3090 1.5071 -2.6627
F 1.7345 -0.6815 2.4951
C -0.5648 0.4956 -0.5526
H -2.4326 0.6250 0.4893
C 0.1888 0.8592 -1.7666
O 1.3201 -0.6406 0.3106
C 0.0080 -0.2218 0.4177
F 1.0868 -2.4833 1.5332
F 3.0368 -1.6777 1.0976
C -1.9827 0.9579 -0.4435
H -0.5027 -0.5134 1.3244
H -2.0293 2.0444 -0.4917
H 1.2303 0.5157 -1.8262
H -2.5701 0.5776 -1.2770
C 1.7861 -1.3642 1.3525